Calculated reaction energies (gas phase, 298.15 K, ±0.6 kcal/mol)

reaction	type	ΔH (kcal/mol)
Clc1c[nH]c(Cl)n1 + Cl ⇌ Clc1ncc[nH]1 + ClCl	reverse of the chlorination of the aromatic ring	26.9
O=[N+]([O-])c1cnc(Cl)[nH]1 + O ⇌ Clc1ncc[nH]1 + O[N+](=O)[O-]	reverse of the nitration of the aromatic ring with nitric acid	26.7
O=[N+]([O-])c1c[nH]c(Cl)n1 + O ⇌ Clc1ncc[nH]1 + O[N+](=O)[O-]	reverse of the nitration of the aromatic ring with nitric acid	26.7
Clc1cnc(Cl)[nH]1 + Cl ⇌ Clc1ncc[nH]1 + ClCl	reverse of the chlorination of the aromatic ring	25.3
N#CCC=CC1C=CCCC1 ⇌ C=CC=CC=CCC#N + C=C	reverse of the Diels-Alder reaction with ethylene	34.7
C=CC=CC(Br)C(Br)CC#N ⇌ C=CC=CC=CCC#N + BrBr	reverse of the addition of bromine to the C=C bond	23.0
C=CC(O)CC=CCC#N ⇌ C=CC=CC=CCC#N + O	reverse of the addition of water to the C=C bond	1.0
C=CC(Br)C(Br)C=CCC#N ⇌ C=CC=CC=CCC#N + BrBr	reverse of the addition of bromine to the C=C bond	18.0
CCc1n[nH]c(N)c1Cl + Cl ⇌ CCc1cc(N)[nH]n1 + ClCl	reverse of the chlorination of the aromatic ring	28.3
CCc1n[nH]c(N)c1[N+](=O)[O-] + O ⇌ CCc1cc(N)[nH]n1 + O[N+](=O)[O-]	reverse of the nitration of the aromatic ring with nitric acid	35.1
CC + Cc1cc(N)[nH]n1 ⇌ CCc1cc(N)[nH]n1 + C	reverse of the exchange of groups with methane	-2.3
Nc1cc(CCCl)n[nH]1 + Cl ⇌ CCc1cc(N)[nH]n1 + ClCl	reverse of the chlorination of a saturated carbon	29.0
ClCCC1CCCCN1 + Cl ⇌ CCC1CCCCN1 + ClCl	reverse of the chlorination of a saturated carbon	28.6
CC + CC1CCCCN1 ⇌ CCC1CCCCN1 + C	reverse of the exchange of groups with methane	-2.3
CCC1CC(Cl)CCN1 + Cl ⇌ CCC1CCCCN1 + ClCl	reverse of the chlorination of a saturated carbon	32.3